Bond dissociation enthalpy by substituent (computed, isolated molecules, 298.15 K, machine-learned potential, ±0.02 eV)

| substituent | molecule | product | bond dissociation enthalpy (eV) |
| --- | --- | --- | --- |
| aminomethyl | CC(=O)NCC(=O)N(C)CCN | CC(=O)NCC(=O)[N]CCN + [CH3] | 3.884 |
| carbamoyl | CC(=O)NCC(=O)N(C)CC(N)=O | CC(=O)NCC(=O)[N]CC(N)=O + [CH3] | 3.888 |
| methyl | CCN(C)C(=O)CNC(C)=O | CC[N]C(=O)CNC(C)=O + [CH3] | 3.904 |
| H | CC(=O)NCC(=O)N(C)C | C[N]C(=O)CNC(C)=O + [CH3] | 3.908 |
| dimethylamino | CC(=O)NCC(=O)N(C)CN(C)C | CC(=O)NCC(=O)[N]CN(C)C + [CH3] | 3.918 |
| methylthio | CSCN(C)C(=O)CNC(C)=O | CSC[N]C(=O)CNC(C)=O + [CH3] | 3.919 |
| isopropyl | CC(=O)NCC(=O)N(C)CC(C)C | CC(=O)NCC(=O)[N]CC(C)C + [CH3] | 3.919 |
| acetamido | CC(=O)NCC(=O)N(C)CNC(C)=O | CC(=O)NC[N]C(=O)CNC(C)=O + [CH3] | 3.925 |
| acetoxy | CC(=O)NCC(=O)N(C)COC(C)=O | CC(=O)NCC(=O)[N]COC(C)=O + [CH3] | 3.926 |
| mercapto | CC(=O)NCC(=O)N(C)CS | CC(=O)NCC(=O)[N]CS + [CH3] | 3.940 |
| methoxycarbonyl | COC(=O)CN(C)C(=O)CNC(C)=O | COC(=O)C[N]C(=O)CNC(C)=O + [CH3] | 3.966 |
| phenyl | CC(=O)NCC(=O)N(C)Cc1ccccc1 | CC(=O)NCC(=O)[N]Cc1ccccc1 + [CH3] | 3.976 |
| trifluoromethyl | CC(=O)NCC(=O)N(C)CC(F)(F)F | CC(=O)NCC(=O)[N]CC(F)(F)F + [CH3] | 3.976 |
| benzyl | CC(=O)NCC(=O)N(C)CCc1ccccc1 | CC(=O)NCC(=O)[N]CCc1ccccc1 + [CH3] | 3.986 |
| methoxy | COCN(C)C(=O)CNC(C)=O | COC[N]C(=O)CNC(C)=O + [CH3] | 3.995 |
| hydroxy | CC(=O)NCC(=O)N(C)CO | CC(=O)NCC(=O)[N]CO + [CH3] | 4.001 |
| bromo | CC(=O)NCC(=O)N(C)CBr | CC(=O)NCC(=O)[N]CBr + [CH3] | 4.032 |
| chloro | CC(=O)NCC(=O)N(C)CCl | CC(=O)NCC(=O)[N]CCl + [CH3] | 4.042 |
| difluoromethyl | CC(=O)NCC(=O)N(C)CC(F)F | CC(=O)NCC(=O)[N]CC(F)F + [CH3] | 4.052 |
| nitro | CC(=O)NCC(=O)N(C)C[N+](=O)[O-] | CC(=O)NCC(=O)[N]C[N+](=O)[O-] + [CH3] | 4.138 |